## Calculated geometry (isolated molecules, Å, at the energy minimum)

23
C6H6F3N5O3
C -0.735 -1.483 0.315
H -0.143 -2.124 -0.342
N 0.646 2.002 -0.684
F -2.568 -0.919 -1.092
O 3.577 3.154 0.797
H -2.371 -2.904 0.369
H -1.728 0.435 0.139
C -1.750 -2.353 1.068
N 2.588 0.923 -0.410
F -0.228 -0.836 -2.473
H -2.392 -1.737 1.696
F -1.275 1.055 -2.328
O 1.684 4.196 0.496
N 1.770 0.099 -1.000
C 1.882 2.052 -0.234
H 0.871 -1.617 1.831
H -1.228 -3.067 1.704
C -1.439 -0.404 -0.495
C -0.595 0.141 -1.645
C 0.193 -0.891 1.352
N 2.427 3.235 0.407
O 0.182 0.267 1.694
N 0.632 0.776 -1.165
SMILES: C[C@H](C=O)[C@H](F)C(F)(F)n1nnc([N+](=O)[O-])n1

34
C11H20N2O
H -0.182 -2.802 0.247
N -1.616 1.006 -0.497
H -3.458 -0.025 -0.720
C 0.255 -0.685 0.079
H -1.818 -0.617 0.837
C -1.050 0.082 0.457
H 0.675 2.258 -0.358
H 2.244 2.007 -1.134
C 0.609 -2.152 -0.129
H 2.684 -0.281 1.365
N -0.274 0.687 1.590
O -0.016 -0.650 -2.788
H -2.951 0.974 -2.101
H -0.071 -1.358 2.039
H 2.795 -2.330 0.172
H -0.819 0.797 2.437
C 1.540 1.604 -0.402
C 1.896 -2.269 0.783
H 0.580 1.264 -2.700
C 1.144 0.193 -0.834
C 1.964 -1.009 1.731
C 0.527 -0.567 1.560
H -1.491 2.675 0.755
C -2.596 0.308 -1.317
H 2.016 1.619 0.573
H 1.854 -3.182 1.374
H 0.813 -2.423 -1.160
C -2.233 2.147 0.162
H 2.069 -0.372 -0.997
H -3.067 1.848 0.817
H -2.627 2.822 -0.596
H 2.237 -1.287 2.747
H -2.137 -0.559 -1.786
C 0.504 0.276 -2.210
SMILES: C[C@H](C=O)[C@@]12CCC[C@H]1N[C@H]2N(C)C

29
C8H11BBrN3O5
C -0.811 -0.974 -0.984
O 0.978 0.760 0.726
C -2.956 -2.153 -0.072
O -1.480 1.749 -0.093
H 0.650 2.724 2.403
H 2.367 0.282 -0.721
C -2.048 -0.890 -1.651
H 0.219 0.635 -1.914
C 1.446 -0.136 -0.290
H -0.641 3.557 -0.358
H 2.447 -3.309 0.175
O -4.047 -2.744 0.415
H 1.533 2.330 -0.491
O 2.205 -2.542 -0.348
C 1.272 2.972 1.544
H 1.590 -0.766 2.188
H -3.776 -3.192 1.225
B 1.820 -1.500 0.440
C 0.456 -0.315 -1.436
N -3.127 -1.470 -1.208
C 0.870 2.108 0.357
C -0.533 2.493 -0.072
N -1.826 -2.306 0.600
H 0.933 -0.936 -2.199
O 1.935 -1.570 1.791
N -0.747 -1.695 0.121
Br -2.192 0.071 -3.264
H 1.151 4.031 1.318
H 2.312 2.786 1.798
SMILES: C[C@H](C=O)O[C@H](Cc1nnc(O)nc1Br)B(O)O

46
C12H26N4O3Si
C -0.030 0.422 0.196
H 0.161 -0.258 2.258
O -1.615 3.658 -0.384
H -1.212 2.479 -1.983
H 1.007 1.249 -2.245
C -0.099 0.647 1.721
H -3.160 0.772 -2.182
C -2.178 1.323 -0.350
H 1.872 -3.772 -0.321
C 0.883 1.776 1.970
C -1.060 -2.448 2.035
O -1.305 0.211 -0.414
H 4.401 1.948 0.024
H -3.870 0.059 -0.729
N 0.808 2.616 0.773
C 1.379 1.854 -1.425
C -1.547 2.573 -0.936
H 1.899 1.387 2.062
H 1.931 -3.497 1.424
H 0.228 -1.067 -2.103
N 3.442 2.153 -0.189
H -1.793 -3.976 -0.588
H 0.006 3.249 0.845
C 1.273 -3.746 0.589
H -1.847 -1.693 2.023
H 0.657 2.371 2.852
O 3.412 0.651 -1.883
C -1.312 -3.047 -0.901
Si -0.107 -2.502 0.418
H -1.538 -3.420 2.178
H -1.106 0.934 2.017
H -2.090 -2.300 -1.056
H 2.892 2.785 0.373
C 2.841 1.479 -1.190
H -4.144 1.770 -1.096
H 1.828 -0.662 -1.899
H 0.877 -4.747 0.767
H -2.447 1.558 0.684
N 1.045 -1.179 -1.520
C -3.419 0.959 -1.140
H 1.344 2.901 -1.732
H -0.811 -3.234 -1.850
N 0.485 1.720 -0.292
H 1.701 -0.814 0.414
H -0.426 -2.271 2.905
C 0.746 -0.869 -0.122
SMILES: C[C@H](C=O)O[C@]1([C@H](N)[Si](C)(C)C)CCNN1CC(N)=O

46
C12H26N4O3Si
H 2.688 0.769 0.588
H -1.032 1.977 -3.173
O -0.847 0.462 4.531
C -0.126 2.649 1.280
H 2.251 -0.381 2.579
H 0.626 1.383 -3.023
H 1.162 -1.609 -2.649
H 1.266 2.310 -0.326
C -0.515 -0.441 3.775
C 3.355 -1.061 -0.358
O 1.178 -0.150 -0.486
C -2.720 -0.814 -2.960
C -1.150 -0.037 -0.525
H -0.403 2.439 -0.881
N 0.523 1.676 2.164
C 1.890 -0.889 1.670
C 0.231 2.079 -0.075
O 1.482 -2.052 1.712
C 0.111 -1.865 -2.763
H -0.845 -1.370 1.866
H -0.058 -2.215 -3.783
H 3.612 -0.599 -1.309
H 0.463 -1.575 5.117
H -1.210 2.685 1.412
H 0.119 1.692 3.097
Si -0.981 -0.400 -2.397
H -2.711 -1.100 -4.013
C -0.837 -0.367 2.286
H 4.257 -1.139 0.248
N 0.138 -1.553 4.166
H 0.302 3.633 1.461
H 2.963 -2.061 -0.532
H -2.443 1.547 -0.831
H 0.620 -2.100 3.458
C 2.314 -0.236 0.361
H -0.102 -2.693 -2.084
C -0.385 1.111 -3.325
H -1.808 0.110 2.165
H -3.167 0.226 -0.255
H -0.372 0.903 -4.396
H -3.127 -1.658 -2.398
H -1.302 -1.025 -0.081
N -2.328 0.785 -0.173
C 0.105 0.554 0.117
H -3.409 0.024 -2.853
N 0.222 0.375 1.596
SMILES: C[C@H](C=O)O[C@]1([C@@H](N)[Si](C)(C)C)CCNN1CC(N)=O

46
C12H26N4O3Si
H 3.948 0.634 -1.678
N 1.142 -0.760 1.309
C -0.437 2.447 1.875
N -0.158 1.510 -0.454
H -0.946 -0.743 -2.212
H -2.390 -0.593 -1.223
C -1.458 -0.104 -1.498
O -1.495 0.169 0.905
H 2.301 -3.215 -1.267
C -3.493 -0.745 1.787
C -0.612 0.147 -0.236
N -1.248 2.245 -1.035
H 0.472 0.920 2.828
Si 1.959 -0.754 -1.346
H -1.097 -1.029 3.257
H -2.745 1.503 -2.300
C 0.447 2.240 0.646
H -3.440 -0.027 2.604
C -1.293 -1.692 2.397
H 2.573 1.642 -1.213
H -0.648 1.816 3.768
H 3.328 -2.411 -0.081
H 0.692 3.228 0.261
C -2.096 -1.055 1.283
H 1.369 1.739 0.929
H 1.231 -1.689 1.698
H -3.990 -1.650 2.136
H 0.118 -1.839 -0.157
H 0.801 -1.526 -3.419
O -1.400 3.190 1.861
H 2.077 -0.373 1.281
H 0.866 0.243 -3.348
C -1.701 1.311 -2.062
C 2.925 -2.337 -1.093
C 0.551 -0.838 -0.055
H -1.972 2.340 -0.321
H -1.105 1.471 -2.959
O -0.910 -2.838 2.384
H 3.767 -2.387 -1.785
H 3.477 0.735 0.006
H 2.306 -0.684 -3.763
N -0.003 1.795 2.995
H -2.132 -1.764 0.453
C 3.085 0.702 -1.012
H -4.081 -0.302 0.985
C 1.415 -0.673 -3.131
SMILES: C[C@H](C=O)O[C@@]1([C@H](N)[Si](C)(C)C)CCNN1CC(N)=O